**Electron affinities of radicals (computed, isolated molecules, 298.15 K, machine-learned potential, ±2 kJ/mol)**

{"radical": "O=C([N]CCO)OCF", "anion": "O=C([N-]CCO)OCF", "electron_affinity_kj_per_mol": 323.5}
{"radical": "[O]CCNC(=O)OCF", "anion": "O=C(NCC[O-])OCF", "electron_affinity_kj_per_mol": 254.6}
{"radical": "O=C([N]CCO)OCS", "anion": "O=C([N-]CCO)OCS", "electron_affinity_kj_per_mol": 316.4}
{"radical": "[O]CCNC(=O)OCS", "anion": "O=C(NCC[O-])OCS", "electron_affinity_kj_per_mol": 251.4}
{"radical": "O=C(NCCO)OC[S]", "anion": "O=C(NCCO)OC[S-]", "electron_affinity_kj_per_mol": 257.0}